**Computed geometry (gas phase, Å, at the energy minimum)**

C=C(C)c1cccc(CC(N)=O)c1, C11H13NO:

26
C11H13NO
H 0.593 0.006 -4.494
N -0.540 1.702 2.786
C 0.431 0.286 -2.378
C 0.905 -0.269 2.588
C -0.055 -0.287 -1.100
H -1.356 -1.746 2.260
H -0.850 2.528 3.263
O 1.043 1.335 4.353
H 1.364 1.985 -1.517
C 0.173 -0.571 1.312
C -0.993 -1.339 1.325
H -1.753 -1.282 -1.972
C 0.481 0.996 3.329
H 1.974 -0.162 2.409
H 1.550 0.508 0.085
H 0.350 -1.494 -3.584
C 1.141 1.421 -2.412
H -0.993 -0.392 -3.843
C -1.675 -1.591 0.142
H -2.572 -2.194 0.154
H 1.498 1.819 -3.350
H 0.788 -1.083 3.304
C -1.209 -1.075 -1.062
C 0.079 -0.440 -3.646
C 0.629 -0.061 0.099
H -1.002 1.400 1.950

Rotational constants (GHz): 1.546, 0.440, 0.375

N#Cc1ccc(/C=C\C(=O)CN)cc1, C11H10N2O:

24
C11H10N2O
C -2.677 0.107 0.308
C 1.757 -0.216 -1.455
H 3.704 0.612 -1.743
C -3.142 0.322 1.607
H -0.974 -0.269 -0.932
C -2.248 0.309 2.679
H 3.597 -1.102 -2.032
C 3.080 -0.154 -2.209
N 2.984 0.090 -3.628
H 1.487 -0.477 2.001
C -1.329 -0.111 0.072
H -2.609 0.470 3.683
H 2.352 -0.584 -4.041
H 2.550 0.990 -3.786
C -0.416 -0.119 1.136
C 1.027 -0.345 1.026
H 2.939 -0.565 0.302
C 1.909 -0.398 0.005
C -4.537 0.555 1.841
C -0.904 0.084 2.436
N -5.664 0.747 2.029
H -0.213 0.070 3.268
O 0.703 -0.127 -2.055
H -3.377 0.112 -0.514

Rotational constants (GHz): 2.067, 0.274, 0.244

COCC(=O)OCC(F)F, C5H8F2O3:

18
C5H8F2O3
F -1.803 -1.307 3.246
H 2.242 -0.240 -1.205
H 0.488 -0.368 2.556
C 0.008 1.815 -2.373
C 1.223 0.129 -1.302
O 0.208 1.139 0.661
F -1.901 -2.176 1.239
C 0.617 0.168 0.088
C -1.404 -1.141 1.960
H 0.167 2.768 -2.866
O 1.274 1.375 -1.915
C 0.105 -1.177 1.940
O 0.604 -1.077 0.608
H 0.436 -2.141 2.316
H -0.408 1.102 -3.090
H -0.687 1.949 -1.544
H 0.660 -0.603 -1.893
H -1.829 -0.217 1.576

Rotational constants (GHz): 3.046, 0.574, 0.568